## Enthalpies of isomers (computed, gas phase, 298.15 K, ±0.3 kcal/mol)

### C13H15F3N2O3

| isomer | enthalpy above the lowest of these (kcal/mol) |
| --- | --- |
| C[C@@H](CN)c1ccc(OC(=O)[C@]2(C(F)(F)F)C[C@@H]2O)cn1 | 0.0 |
| C[C@@H](CN)c1ccc(OC(=O)[C@@]2(C(F)(F)F)C[C@H]2O)cn1 | 0.2 |
| C[C@@H](CN)c1ccc(OC(=O)[C@@]2(C(F)(F)F)C[C@@H]2O)cn1 | 3.1 |
| C[C@@H](CN)c1ccc(OC(=O)[C@]2(C(F)(F)F)C[C@H]2O)cn1 | 3.5 |

### C12H22N2O5S

| isomer | enthalpy above the lowest of these (kcal/mol) |
| --- | --- |
| C[C@@H]1CCN(/C(=N\OC(=O)OC(O)O)C(C)(C)C)CS1 | 0.0 |
| C[C@@H]1CCN(/C(=N/OC(=O)OC(O)O)C(C)(C)C)CS1 | 4.1 |

### C11H21NO3

| isomer | enthalpy above the lowest of these (kcal/mol) |
| --- | --- |
| CCO[C@@]1(OC)OCC[C@@H]2C[C@@H](NC)[C@@H]21 | 0.0 |
| CCO[C@@]1(OC)OCC[C@@H]2C[C@H](NC)[C@@H]21 | 1.9 |
| CCO[C@@]1(OC)OCC[C@H]2C[C@@H](NC)[C@@H]21 | 8.8 |
| CCO[C@@]1(OC)OCC[C@@H]2C[C@@H](NC)[C@H]21 | 12.0 |

### C11H17N

| isomer | enthalpy above the lowest of these (kcal/mol) |
| --- | --- |
| C#C[C@@H](C=C)C[C@@H](C=C)N(C)C | 0.0 |
| C#C[C@@H](C=C)C[C@H](C=C)N(C)C | 1.0 |